## Vibrations (calculated, isolated molecules, harmonic)

### OCCCC(=S)OCCc1ccccc1, C12H16O2S

Vibrational wavenumbers, cm⁻¹: 11, 26, 33, 54, 90, 111, 143, 173, 207, 228, 244, 336, 351, 368, 410, 420, 444, 488, 500, 543, 581, 628, 653, 711, 740, 764, 780, 793, 859, 866, 885, 926, 971, 984, 988, 1006, 1019, 1023, 1031, 1050, 1065, 1099, 1108, 1114, 1171, 1174, 1191, 1200, 1220, 1230, 1243, 1275, 1288, 1322, 1332, 1358, 1370, 1379, 1382, 1406, 1414, 1423, 1478, 1482, 1490, 1492, 1510, 1511, 1534, 1633, 1655, 3013, 3049, 3050, 3063, 3063, 3096, 3100, 3104, 3122, 3141, 3166, 3172, 3187, 3196, 3208, 3778
Zero-point energy: 684.9 kJ/mol
Entropy at 298.15 K (vibrations below 60 cm^-1 counted as 60): 514.3 J/(mol K)
Rotational constants (GHz): 0.714, 0.418, 0.335

### OCCCC(=S)OCOC(F)(F)F, C6H9F3O3S

Vibrational wavenumbers, cm⁻¹: 20, 42, 61, 67, 81, 118, 161, 191, 226, 286, 300, 316, 359, 385, 447, 490, 502, 527, 586, 620, 644, 677, 778, 862, 872, 881, 938, 1013, 1051, 1085, 1112, 1130, 1147, 1153, 1196, 1233, 1243, 1252, 1273, 1310, 1318, 1341, 1386, 1396, 1404, 1428, 1443, 1475, 1485, 1517, 1525, 3023, 3039, 3047, 3084, 3091, 3098, 3125, 3172, 3838
Zero-point energy: 423.9 kJ/mol
Entropy at 298.15 K (vibrations below 60 cm^-1 counted as 60): 492.0 J/(mol K)
Rotational constants (GHz): 1.019, 0.448, 0.373

### OCCCOC(=S)CC1CCC1, C9H16O2S

Vibrational wavenumbers, cm⁻¹: 29, 42, 43, 69, 88, 130, 155, 168, 225, 263, 291, 336, 365, 388, 421, 510, 575, 608, 656, 733, 771, 791, 813, 873, 889, 914, 938, 966, 974, 983, 998, 1056, 1082, 1099, 1119, 1128, 1129, 1196, 1202, 1226, 1238, 1254, 1258, 1262, 1266, 1278, 1284, 1304, 1321, 1329, 1347, 1386, 1400, 1426, 1460, 1474, 1478, 1483, 1491, 1499, 1518, 1528, 3016, 3045, 3048, 3054, 3056, 3063, 3064, 3068, 3086, 3111, 3111, 3117, 3124, 3134, 3156, 3864
Zero-point energy: 637.8 kJ/mol
Entropy at 298.15 K (vibrations below 60 cm^-1 counted as 60): 488.1 J/(mol K)
Rotational constants (GHz): 0.939, 0.537, 0.402